**Acidities, computed (isolated molecules, 298.15 K, from a machine-learned potential, ±0.02 eV)**

OOCCC1CO1:

ion formed: atom; deprotonation enthalpy (eV)
- [O-]OCCC1CO1: O; 15.845

C=Cc1cc(S)n[nH]1:

- C=Cc1cc(S)n[n-]1: N; 14.855
- C=Cc1cc([S-])n[nH]1: S; 14.858

C#Cc1cc(N)oc1Br:

- C#Cc1cc([NH-])oc1Br: N; 15.240
- [C-]#Cc1cc(N)oc1Br: C; 16.072